Computed isomers of C7H18O3SSi (isolated molecules, 298.15 K, ±0.5 kcal/mol)

| isomer | relative enthalpy (kcal/mol) |
| --- | --- |
| C[Si](C)(C)C[C@H](CO)S(C)(=O)=O | 0.0 |
| C[S@](=O)[C@@H](O)[C@H](O)C[Si](C)(C)C | 8.2 |
| C[S@](=O)C[C@H](O)[C@@H](O)[Si](C)(C)C | 13.8 |
| C[S@](=O)COCOC[Si](C)(C)C | 34.0 |